## Proton affinities of Nc1ccc(O)nn1 (computed, gas phase, 298.15 K, from a machine-learned potential, ±0.02 eV)

| ion formed | atom | proton affinity (eV) |
| --- | --- | --- |
| Nc1ccc(O)n[nH+]1 | N | 9.786 |
| Nc1ccc(O)[nH+]n1 | N | 9.665 |
| [NH3+]c1ccc(O)nn1 | N | 8.818 |
| Nc1ccc([OH2+])nn1 | O | 7.611 |